Geometry (computed, isolated molecules, Å, at the energy minimum)

C1C[C@H]2C[C@H]3OC[C@@H]3C[C@H]12, C9H14O

24
C1C[C@H]2C[C@H]3OC[C@@H]3C[C@H]12
H 1.176 -2.028 3.001
H -2.351 -1.192 -0.424
H 0.693 1.495 1.278
H 0.170 2.620 -1.375
H 1.242 -0.226 -1.185
C 0.531 1.680 -1.793
H -1.340 -0.066 1.540
H 0.179 -0.588 3.389
C 1.182 0.678 0.743
O -0.731 -1.960 2.078
C 0.700 0.598 -0.706
H -1.342 1.079 -0.332
H 1.368 1.871 -2.460
C -0.801 0.299 -0.881
H -0.767 -1.883 -0.843
H 1.197 -1.454 0.646
C -0.658 0.826 -2.324
C 0.703 -0.680 1.239
H -1.507 1.340 -2.768
C 0.459 -1.309 2.616
H 2.262 0.809 0.821
H -0.300 0.051 -3.001
C -0.793 -0.905 1.086
C -1.272 -1.055 -0.344

Rotational constants (GHz): 3.085, 0.996, 0.802

C1C[C@@H]2C[C@H]3CO[C@H]3C[C@H]12, C9H14O

24
C1C[C@@H]2C[C@H]3CO[C@H]3C[C@H]12
H 0.315 -0.347 -2.627
C 0.914 -1.667 1.421
H -1.008 -0.999 -1.679
C -1.175 1.324 0.086
H 1.400 -2.990 -0.350
H 1.864 -0.614 -0.880
C 0.839 -0.806 -0.568
O 0.393 2.036 -1.177
H 0.260 -2.032 2.213
C -0.214 2.518 0.040
C -0.812 0.219 1.069
H -0.962 0.562 2.096
H -1.358 1.382 -2.121
C -0.140 -0.332 -1.636
H -1.496 -0.623 0.918
C 0.696 -2.238 0.001
C -0.661 1.055 -1.344
H 1.318 0.523 1.173
C 0.618 -0.254 0.869
H -2.230 1.583 0.157
H 0.511 2.606 0.849
H -0.704 3.481 -0.118
H 1.948 -1.766 1.744
H -0.316 -2.619 -0.135

Rotational constants (GHz): 2.642, 1.174, 0.999

C1C[C@H]2C[C@H]3S[C@H]3C[C@H]2C1, C9H14S

24
C1C[C@H]2C[C@H]3S[C@H]3C[C@H]2C1
H -1.721 1.994 0.395
H 0.629 1.817 -1.318
C -0.572 -0.707 2.211
C 0.668 -0.823 1.354
C -0.985 1.238 0.669
H -2.536 0.231 1.893
C -0.007 1.010 -1.693
C 0.257 -0.870 -0.120
H -1.641 -0.112 -0.854
H 1.639 0.328 -2.980
S -0.688 0.600 3.470
H -0.719 1.451 -2.390
C -0.692 0.309 -0.512
C -1.470 0.413 1.839
H -0.273 -1.810 -0.294
H 1.246 -1.707 1.624
H -1.040 -1.636 2.513
H -0.074 1.767 0.951
H 2.228 -0.164 -0.654
C 1.441 -0.782 -1.094
H 0.255 -0.762 -2.899
H 1.874 -1.756 -1.316
H 1.310 0.043 1.526
C 0.871 -0.071 -2.319

Rotational constants (GHz): 2.845, 0.744, 0.647

C1C[C@H]2C[C@H]3S[C@@H]3C[C@H]2C1, C9H14S

24
C1C[C@H]2C[C@H]3S[C@@H]3C[C@H]2C1
H 1.101 1.665 0.724
H 1.118 -1.209 -2.785
H 1.078 0.863 -1.424
H 0.684 -1.529 2.229
H 0.244 -2.788 -0.749
C 0.546 -1.742 -0.736
H -1.772 0.007 -0.837
S 0.463 2.119 2.971
H -1.078 -1.491 0.694
H -0.985 2.503 -0.448
C 0.116 0.417 -1.692
H -1.952 1.708 0.802
C -0.793 0.326 -0.467
C 0.670 -0.645 1.590
H -1.043 0.355 2.416
H -0.613 -1.414 -2.540
C -0.003 0.557 2.175
C -0.998 1.686 0.275
H -0.321 1.022 -2.486
H 1.612 -1.720 -0.507
H 1.696 -0.413 1.303
C 0.305 -1.044 -2.080
C -0.220 -0.922 0.333
C 0.146 1.687 1.239

Rotational constants (GHz): 2.632, 0.773, 0.665

C1C[C@H]2CC[C@H](CCC[C@]34CCCC[C@H]3SCC4)[C@H]2C1, C19H32S

52
C1C[C@H]2CC[C@H](CCC[C@]34CCCC[C@H]3SCC4)[C@H]2C1
H 2.171 0.616 -2.274
H -1.644 3.310 -1.987
C -1.650 -3.214 1.912
C 2.477 2.757 -2.323
H 2.461 1.305 -0.675
C 1.075 4.532 -3.563
C -1.269 -4.274 2.945
H 2.489 3.574 -1.596
C 1.123 -3.622 2.843
H 1.047 -3.181 3.840
H -1.488 3.566 -3.723
H 0.240 -5.247 1.748
H -1.417 0.749 -1.257
C -0.088 4.747 -2.594
H -0.211 1.575 -3.573
S -3.231 -2.413 2.369
C 0.817 -2.579 1.775
H -0.641 5.667 -2.782
C 0.149 -4.786 2.737
H -1.796 -3.693 0.941
H 0.381 -5.558 3.472
C 0.477 1.723 -1.538
H 1.495 -1.729 1.875
H -0.186 -0.259 -1.994
H 1.018 -0.385 0.183
H -0.365 -0.217 2.906
C -0.926 3.484 -2.790
H 3.483 2.671 -2.732
H 1.023 -3.025 0.795
H -2.688 -0.066 2.262
C 0.116 2.363 -2.891
H 0.310 2.472 -0.752
H 2.153 -3.962 2.728
C -0.935 -1.146 2.955
C -0.631 -2.063 1.766
H -0.659 -1.647 3.883
H 1.744 2.612 -4.351
H 0.285 4.792 -1.568
C 1.984 1.487 -1.638
H 0.736 4.735 -4.581
H -0.198 0.642 0.918
H -2.817 -0.623 3.935
H -1.353 -3.846 3.947
H -1.998 -5.085 2.897
C -0.353 0.492 -1.214
C 1.422 3.046 -3.404
H 1.930 5.181 -3.364
C -0.040 -0.118 0.147
H -0.738 -2.074 -0.370
H -1.953 -1.066 0.375
C -2.435 -0.874 2.948
C -0.898 -1.345 0.431

Rotational constants (GHz): 0.717, 0.116, 0.106

C1C[C@H]2CC[C@H](CCC[C@@]34CCCC[C@@H]3SCC4)[C@H]2C1, C19H32S

52
C1C[C@H]2CC[C@H](CCC[C@@]34CCCC[C@@H]3SCC4)[C@H]2C1
H -3.428 -1.463 2.981
H 3.492 0.430 -3.012
H 1.725 0.276 1.886
C -0.440 -0.185 -5.245
H 2.587 0.233 -0.437
H 0.106 -1.566 -2.407
H -0.393 -0.366 -0.219
H -1.228 -0.909 -5.464
C 2.641 -0.235 -3.159
C 2.042 -0.167 -4.557
C -0.314 0.094 2.582
C -1.039 0.204 -2.967
H -1.576 -2.345 4.417
C -0.996 0.902 -4.327
H -0.846 2.003 1.662
H 0.426 3.220 3.696
H 2.974 -1.255 -2.942
C 0.804 -0.221 1.572
H 1.007 -1.295 1.633
H -2.744 -1.455 5.382
H -1.443 1.787 3.300
H 1.909 0.881 -4.842
C -0.594 1.599 2.643
H -0.070 0.198 -6.197
H -0.434 -0.734 5.985
C -0.893 -0.399 5.054
C 0.651 2.272 3.212
H 1.843 -1.329 -0.723
H -1.966 1.282 -4.645
H -1.329 0.580 5.262
H -0.306 1.748 -4.289
C 0.668 -0.838 -4.410
C 0.516 0.137 0.119
H 0.759 -1.902 -4.633
H -1.128 0.898 -2.132
C 1.672 -0.249 -0.795
C -2.614 -0.818 3.317
H 1.397 2.446 2.438
C -1.992 -1.349 4.599
C 0.201 -0.247 3.997
H 0.334 1.211 0.022
C 0.263 -0.613 -2.917
H -3.053 0.164 3.511
H -1.903 -0.464 -2.934
H -1.241 -1.740 1.966
H 2.657 -0.638 -5.324
C 1.455 0.110 -2.258
H 0.793 -1.165 3.957
H -2.007 -0.308 1.310
H 1.281 1.191 -2.331
S 1.339 1.114 4.447
C -1.563 -0.724 2.217

Rotational constants (GHz): 0.654, 0.128, 0.117